Computed isomers of C7H10N2O2 (isolated molecules, 298.15 K, ±0.2 kcal/mol):

isomer                       ΔH relative to the lowest isomer listed (kcal/mol)
NC/C=C/C=C\C=C\[N+](=O)[O-]  1.5
NC/C=C/C=C/C=C\[N+](=O)[O-]  2.1
NC/C=C/C=C/C=C/[N+](=O)[O-]  0.0
NC/C=C/C=C\C=C/[N+](=O)[O-]  4.0